## Computed bond lengths and angles (isolated molecules, atoms numbered as in the SMILES, hydrogens last)

### C/C(=N\c1nc(C(=O)O)nn1CO)c1conn1

{"bond": "C1-C2", "length_angstrom": 1.495}
{"bond": "C2=N3", "length_angstrom": 1.290}
{"bond": "N3-C4", "length_angstrom": 1.380}
{"bond": "C4:N5", "length_angstrom": 1.323}
{"bond": "N5:C6", "length_angstrom": 1.356}
{"bond": "C6-C7", "length_angstrom": 1.481}
{"bond": "C7=O8", "length_angstrom": 1.201}
{"bond": "C7-O9", "length_angstrom": 1.342}
{"bond": "C6:N10", "length_angstrom": 1.328}
{"bond": "N10:N11", "length_angstrom": 1.339}
{"bond": "N11-C12", "length_angstrom": 1.454}
{"bond": "C12-O13", "length_angstrom": 1.393}
{"bond": "C2-C14", "length_angstrom": 1.462}
{"bond": "C14:C15", "length_angstrom": 1.361}
{"bond": "C15:O16", "length_angstrom": 1.320}
{"bond": "O16:N17", "length_angstrom": 1.449}
{"bond": "N17:N18", "length_angstrom": 1.247}
{"bond": "N11:C4", "length_angstrom": 1.355}
{"bond": "N18:C14", "length_angstrom": 1.380}
{"bond": "C1-H19", "length_angstrom": 1.089}
{"bond": "C1-H20", "length_angstrom": 1.085}
{"bond": "C1-H21", "length_angstrom": 1.088}
{"bond": "O9-H22", "length_angstrom": 0.965}
{"bond": "C12-H23", "length_angstrom": 1.090}
{"bond": "C12-H24", "length_angstrom": 1.084}
{"bond": "O13-H25", "length_angstrom": 0.963}
{"bond": "C15-H26", "length_angstrom": 1.074}

{"angle": "C1-C2-N3", "value_degrees": 127.1}
{"angle": "C1-C2-C14", "value_degrees": 118.0}
{"angle": "N3-C2-C14", "value_degrees": 114.9}
{"angle": "C2-N3-C4", "value_degrees": 121.4}
{"angle": "N3-C4-N5", "value_degrees": 132.6}
{"angle": "N3-C4-N11", "value_degrees": 117.4}
{"angle": "N5-C4-N11", "value_degrees": 110.0}
{"angle": "C4-N5-C6", "value_degrees": 102.3}
{"angle": "N5-C6-C7", "value_degrees": 121.8}
{"angle": "N5-C6-N10", "value_degrees": 115.4}
{"angle": "C7-C6-N10", "value_degrees": 122.8}
{"angle": "C6-C7-O8", "value_degrees": 123.9}
{"angle": "C6-C7-O9", "value_degrees": 112.0}
{"angle": "O8-C7-O9", "value_degrees": 124.0}

### C/C(=N/c1nc2ccc(C(=O)C(C)C)c(C)c2s1)c1nnns1

{"bond": "C1-C2", "length_angstrom": 1.496}
{"bond": "C2=N3", "length_angstrom": 1.279}
{"bond": "N3-C4", "length_angstrom": 1.380}
{"bond": "C4:N5", "length_angstrom": 1.297}
{"bond": "N5:C6", "length_angstrom": 1.383}
{"bond": "C6:C7", "length_angstrom": 1.394}
{"bond": "C7:C8", "length_angstrom": 1.381}
{"bond": "C8:C9", "length_angstrom": 1.408}
{"bond": "C9-C10", "length_angstrom": 1.499}
{"bond": "C10=O11", "length_angstrom": 1.216}
{"bond": "C10-C12", "length_angstrom": 1.522}
{"bond": "C12-C13", "length_angstrom": 1.531}
{"bond": "C12-C14", "length_angstrom": 1.519}
{"bond": "C9:C15", "length_angstrom": 1.404}
{"bond": "C15-C16", "length_angstrom": 1.502}
{"bond": "C15:C17", "length_angstrom": 1.396}
{"bond": "C17:S18", "length_angstrom": 1.738}
{"bond": "C2-C19", "length_angstrom": 1.486}
{"bond": "C19:N20", "length_angstrom": 1.318}
{"bond": "N20:N21", "length_angstrom": 1.349}
{"bond": "N21:N22", "length_angstrom": 1.284}
{"bond": "N22:S23", "length_angstrom": 1.663}
{"bond": "S18:C4", "length_angstrom": 1.742}
{"bond": "S23:C19", "length_angstrom": 1.704}
{"bond": "C17:C6", "length_angstrom": 1.405}
{"bond": "C1-H24", "length_angstrom": 1.088}
{"bond": "C1-H25", "length_angstrom": 1.089}
{"bond": "C1-H26", "length_angstrom": 1.085}
{"bond": "C7-H27", "length_angstrom": 1.080}
{"bond": "C8-H28", "length_angstrom": 1.080}
{"bond": "C12-H29", "length_angstrom": 1.093}
{"bond": "C13-H30", "length_angstrom": 1.091}
{"bond": "C13-H31", "length_angstrom": 1.089}
{"bond": "C13-H32", "length_angstrom": 1.089}
{"bond": "C14-H33", "length_angstrom": 1.088}
{"bond": "C14-H34", "length_angstrom": 1.089}
{"bond": "C14-H35", "length_angstrom": 1.089}
{"bond": "C16-H36", "length_angstrom": 1.089}
{"bond": "C16-H37", "length_angstrom": 1.086}
{"bond": "C16-H38", "length_angstrom": 1.090}

{"angle": "C1-C2-N3", "value_degrees": 118.4}
{"angle": "C1-C2-C19", "value_degrees": 115.2}
{"angle": "N3-C2-C19", "value_degrees": 126.3}
{"angle": "C2-N3-C4", "value_degrees": 123.0}
{"angle": "N3-C4-N5", "value_degrees": 124.9}
{"angle": "N3-C4-S18", "value_degrees": 117.9}
{"angle": "N5-C4-S18", "value_degrees": 117.0}
{"angle": "C4-N5-C6", "value_degrees": 109.8}
{"angle": "N5-C6-C7", "value_degrees": 125.0}
{"angle": "N5-C6-C17", "value_degrees": 115.5}
{"angle": "C7-C6-C17", "value_degrees": 119.5}
{"angle": "C6-C7-C8", "value_degrees": 118.0}
{"angle": "C7-C8-C9", "value_degrees": 122.4}
{"angle": "C8-C9-C10", "value_degrees": 119.4}